# Calculated reaction enthalpies from bond strengths (gas phase, 298.15 K, bond dissociation enthalpies in kcal/mol, machine-learned potential, ±0.5 kcal/mol)

C#CCC(=O)CS(C)(=O)=O + chlorine (ClCl) → CS(=O)(=O)CC(=O)CCl + chloroacetylene (C#CCl)
Broken: C-C in C#CCC(=O)CS(C)(=O)=O 117.8, Cl-Cl in chlorine (ClCl) 57.8
Formed: C-Cl in CS(=O)(=O)CC(=O)CCl 75.5, C-Cl in chloroacetylene (C#CCl) 109.6
ΔH = 175.6 - 185.1 = -9.5 kcal/mol